Reaction enthalpies from bond strengths, computed (isolated molecules, 298.15 K, bond dissociation enthalpies in kJ/mol, from a machine-learned potential, ±2 kJ/mol):

O=NOC=CCCl + Cl (hydrogen chloride) -> O=NOC=CCl + CCl (chloromethane); broken C-C in O=NOC=CCCl 425, Cl-H in Cl (hydrogen chloride) 431; formed C-Cl in O=NOC=CCl 400, C-H in CCl (chloromethane) 415; ΔH 856 - 815 = 41 kJ/mol

CC(=O)N=CC(F)F + Cl (hydrogen chloride) -> O=C(CCl)N=CC(F)F + [H][H] (hydrogen); broken C-H in CC(=O)N=CC(F)F 406, Cl-H in Cl (hydrogen chloride) 431; formed C-Cl in O=C(CCl)N=CC(F)F 315, H-H in [H][H] (hydrogen) 435; ΔH 837 - 750 = 87 kJ/mol

CC(C)(C)CNCC=O + C (methane) -> CCC=O (propanal) + CC(C)(C)CN; broken C-N in CC(C)(C)CNCC=O 313, C-H in C (methane) 438; formed C-C in CCC=O (propanal) 349, N-H in CC(C)(C)CN 414; ΔH 751 - 763 = -12 kJ/mol

CNc1cccnc1F + CCl (chloromethane) -> C (methane) + CNc1c(Cl)ccnc1F; broken H-C in CNc1cccnc1F 474, C-Cl in CCl (chloromethane) 350; formed H-C in C (methane) 438, C-Cl in CNc1c(Cl)ccnc1F 395; ΔH 824 - 833 = -9 kJ/mol